Enthalpies of isomers (computed, gas phase, 298.15 K)

C6H8N2OS (±0.5 kcal/mol):

isomer: enthalpy above the lowest of these (kcal/mol)
- CCc1csc(C(N)=O)n1: 0.0
- Cc1cc(S)c(N)c(O)n1: 4.4
- CSc1ccnc(CO)n1: 20.6
- CS[C@@H]1CC(=O)N(C#N)C1: 26.9
- CSc1cc(C(C)=O)[nH]n1: 28.3
- COc1cnc(SC)cn1: 32.2
- COCc1nccc(S)n1: 34.7
- COc1cnc(SC)nc1: 35.3
- COc1ccc(SC)nn1: 48.6
- COc1ccnnc1SC: 53.7
- ON[C@@H]1CCc2csnc21: 60.6
- C=CCCOc1cnns1: 69.6

C13H24ClNOS (±0.3 kcal/mol):

- CCO[C@@H]1CN[C@@H](Cl)[C@@H](C[C@@H]2CCCSC2)C1: 0.0
- CCO[C@@H]1CN[C@@H](Cl)[C@H](C[C@@H]2CCCSC2)C1: 1.2

C6H10BF2N3O2 (±0.6 kcal/mol):

- OB(O)N[C@@H](Cc1ccn[nH]1)C(F)F: 0.0
- CC(C)c1ncnn1C(F)(F)B(O)O: 14.5

C17H16N4O2S (±1 kcal/mol):

- COc1cc(CSc2ncc[nH]2)c(C(=O)Nc2ccccc2)cn1: 0.0
- O=S(=O)(Nc1cnc2ccc3c(c2c1)CNCC3)c1ccncc1: 16.8
- O=C(c1ccnc2ccccc12)[C@@H](c1csnn1)[C@H]1CNCOC1: 38.1

C12H19N3O2S (±0.8 kcal/mol):

- C[C@@H](c1ccccn1)[C@@]1(C)CC[C@@H](S(N)(=O)=O)N1: 0.0
- O=S(=O)(c1ncn[nH]1)[C@@H]1CC[C@H]2CCCC[C@@H]2C1: 7.6
- Cc1ccccc1CN[C@@]1(S(N)(=O)=O)CCNC1: 12.4
- CC(C)(C)c1nncc2c1[C@@H](S(N)(=O)=O)CCC2: 24.4
- CS[C@@H]1C[C@H](N(C)c2ccno2)CC[C@H]1C(N)=O: 25.1
- O=S(=O)(NC1CCCCCCC1)c1cnccn1: 25.9
- O[C@@H](Cc1nc[nH]n1)O[C@H]1C[C@@H]2CCCCS[C@@H]21: 26.9
- O=C(N[C@@]12CC[C@@H]1NCS2)[C@]12NC[C@H]1CCCO2: 32.7
- C[C@@H](CS(=O)(=O)C1CCCCC1)c1cnnnc1: 47.4
- ONc1nc2c([nH]1)CC[C@@H](CCCC1CSC1)O2: 57.8
- C1CCO[C@@H]2CCCC[C@]2(Sc2nnno2)CC1: 58.1
- C#C[C@@H]1[C@@H](NNC=C)S[C@@](CN)(OC)[C@H]1C(C)=O: 92.8

C9H10S (±0.5 kcal/mol):

- CS/C=C/c1ccccc1: 0.0
- C=C[C@@H](S)c1ccccc1: 2.4

C8H18N2OSi (±0.2 kcal/mol):

- C/N=C(\C[Si](C)(C)C)NC(C)=O: 0.0
- C/N=C(/C[Si](C)(C)C)NC(C)=O: 2.1

C7H12ClNO (±0.2 kcal/mol):

- CC(=O)[C@@H]1CCC[C@@H](Cl)N1: 0.0
- CC(=O)[C@@H]1CCC[C@H](Cl)N1: 6.3